**Isomers of C7H6N2S (calculated, gas phase, 298.15 K, ±0.2 kcal/mol)**

isomer,enthalpy above the lowest of these (kcal/mol)
N#C[C@H]1N[C@@H]1c1cccs1,0.0
N#C[C@H]1N[C@H]1c1cccs1,1.4